## Reaction energies, computed (isolated molecules, 298.15 K, from a machine-learned potential, ±3 kJ/mol)

| reaction | reaction enthalpy (kJ/mol) | Gibbs energy of reaction (kJ/mol) |
| --- | --- | --- |
| CSc1ncc(C(C)(C)C)c(Cl)n1 + Cl (hydrogen chloride) = CSc1ncc(C(C)(C)C)cn1 + ClCl (chlorine) | 118.6 | 114.7 |
| CC (ethane) + CSc1ncc(C(C)C)cn1 = CSc1ncc(C(C)(C)C)cn1 + C (methane) | -17.0 | -10.2 |
| CS(=O)c1ncc(C(C)(C)C)cn1 + O (water) = CSc1ncc(C(C)(C)C)cn1 + OO (hydrogen peroxide) | 182.6 | 177.2 |
| CC(C)(C)c1cnc(SCCl)nc1 + Cl (hydrogen chloride) = CSc1ncc(C(C)(C)C)cn1 + ClCl (chlorine) | 108.8 | 105.2 |
| CSc1ncc(C(C)(C)C)c([N+](=O)[O-])n1 + O (water) = CSc1ncc(C(C)(C)C)cn1 + O[N+](=O)[O-] (nitric acid) | 99.7 | 92.8 |
| CSc1ncc(C(C)(C)CCl)cn1 + Cl (hydrogen chloride) = CSc1ncc(C(C)(C)C)cn1 + ClCl (chlorine) | 117.3 | 114.1 |
| FC(F)(F)c1cnc(SCCl)nc1 + Cl (hydrogen chloride) = CSc1ncc(C(F)(F)F)cn1 + ClCl (chlorine) | 105.7 | 102.1 |
| CS(=O)c1ncc(C(F)(F)F)cn1 + O (water) = CSc1ncc(C(F)(F)F)cn1 + OO (hydrogen peroxide) | 174.8 | 169.7 |
| CSc1ncc(C)cn1 + FC(F)F (fluoroform) = CSc1ncc(C(F)(F)F)cn1 + C (methane) | -13.0 | -2.9 |
| CSc1ncc(C(F)(F)F)c(Cl)n1 + Cl (hydrogen chloride) = CSc1ncc(C(F)(F)F)cn1 + ClCl (chlorine) | 119.3 | 115.8 |
| CSc1ncc(C(F)(F)F)c([N+](=O)[O-])n1 + O (water) = CSc1ncc(C(F)(F)F)cn1 + O[N+](=O)[O-] (nitric acid) | 88.6 | 82.3 |
| CS(=O)c1ncc(C2CC2)cn1 + O (water) = CSc1ncc(C2CC2)cn1 + OO (hydrogen peroxide) | 180.1 | 175.9 |
| CSc1ncc(C(C)C)cn1 = CSc1ncc(C2CC2)cn1 + [H][H] (hydrogen) | 154.4 | 121.6 |
| ClCSc1ncc(C2CC2)cn1 + Cl (hydrogen chloride) = CSc1ncc(C2CC2)cn1 + ClCl (chlorine) | 108.9 | 105.9 |
| CSc1ncc(C2CC2Cl)cn1 + Cl (hydrogen chloride) = CSc1ncc(C2CC2)cn1 + ClCl (chlorine) | 113.5 | 112.2 |
| CSc1ncc(C2CC2)c(Cl)n1 + Cl (hydrogen chloride) = CSc1ncc(C2CC2)cn1 + ClCl (chlorine) | 130.4 | 128.4 |
| CCCc1cnc(SC)nc1 = CSc1ncc(C2CC2)cn1 + [H][H] (hydrogen) | 151.0 | 119.9 |
| CSc1ncc(C2CC2)c([N+](=O)[O-])n1 + O (water) = CSc1ncc(C2CC2)cn1 + O[N+](=O)[O-] (nitric acid) | 110.8 | 106.0 |
| CS(=O)c1ncc(CN)cn1 + O (water) = CSc1ncc(CN)cn1 + OO (hydrogen peroxide) | 182.8 | 177.3 |
| CSc1ncc(CN)c([N+](=O)[O-])n1 + O (water) = CSc1ncc(CN)cn1 + O[N+](=O)[O-] (nitric acid) | 113.5 | 106.2 |
| CSc1ncc(C(N)Cl)cn1 + Cl (hydrogen chloride) = CSc1ncc(CN)cn1 + ClCl (chlorine) | 140.6 | 136.1 |
| CSc1ncc(CN)c(Cl)n1 + Cl (hydrogen chloride) = CSc1ncc(CN)cn1 + ClCl (chlorine) | 133.4 | 129.6 |
| NCc1cnc(SCCl)nc1 + Cl (hydrogen chloride) = CSc1ncc(CN)cn1 + ClCl (chlorine) | 103.0 | 100.5 |
| CN (methylamine) + CSc1ncc(C)cn1 = CSc1ncc(CN)cn1 + C (methane) | -16.3 | -6.2 |